**Computed geometry (gas phase, Å, at the energy minimum)**

CN(/C=C/CO)CC(F)(F)F, C6H10F3NO

21
CN(/C=C/CO)CC(F)(F)F
H -2.0860 0.3078 -0.5749
C 1.9251 0.0654 1.7058
C -0.0406 -0.2036 -0.7701
H -1.0090 2.8477 -1.5295
C -1.1843 0.3727 -1.1690
H 0.8530 -0.0915 -1.3743
H -0.7071 -1.8623 2.0347
H -2.0440 0.7756 -3.0897
C 1.4625 -1.1207 0.8775
F 1.9259 1.1972 0.9966
N 0.1365 -1.0020 0.3452
C -1.2584 1.1539 -2.4372
H -1.8313 -1.5598 0.7027
H 1.5330 -2.0008 1.5157
C -0.9803 -1.1592 1.2518
F 3.1707 -0.1342 2.1515
O -1.5978 2.5199 -2.2127
H -0.3098 1.0746 -2.9779
H -1.2797 -0.2160 1.7176
F 1.1433 0.2659 2.7727
H 2.1783 -1.2305 0.0635

Rotational constants (GHz): 1.881, 0.542, 0.486

CN(/C=C\CO)CC(F)(F)F, C6H10F3NO

21
CN(/C=C\CO)CC(F)(F)F
H 1.5923 -1.6953 0.7559
C 1.3425 0.3570 1.3686
F -0.6004 -0.1744 -2.9631
C -1.3593 1.0307 -1.0700
H -2.3662 0.6390 -1.2131
H -1.4373 2.0680 -0.7459
H 0.3019 1.9487 0.5367
O 0.8341 -1.6928 2.6205
N -0.6617 0.2559 -0.0879
H -0.6643 -1.5928 0.8696
C -0.8293 -1.1848 -0.1245
C -0.6958 1.0510 -2.4351
C 1.6819 -1.0743 1.6428
H -0.1569 -1.6708 -0.8337
H -1.8522 -1.4024 -0.4279
F -1.4055 1.8014 -3.2865
C 0.3539 0.8690 0.6090
H 0.7088 -1.0580 3.3289
H 2.7205 -1.1323 1.9738
F 0.5380 1.5574 -2.3799
H 1.9548 1.0999 1.8617

Rotational constants (GHz): 2.486, 0.524, 0.497

CN(/C=C\CO)CC1CC1, C8H15NO

25
CN(/C=C\CO)CC1CC1
H 0.9608 -1.4527 -1.5316
H 1.9329 -0.0437 0.3696
C -1.3972 -2.0322 -0.8401
C -1.4708 0.6030 1.3914
H -2.1278 1.4487 1.5590
H 0.3938 2.2111 -1.0701
C 1.2766 1.8448 -0.5668
C 2.3414 1.2029 -1.4103
H -0.7597 -2.8665 -1.1268
C 0.4666 -0.5497 -1.1679
O -0.0022 -1.0656 2.4413
H -1.9283 -1.6726 -1.7321
C 1.4721 0.3577 -0.5229
C -1.4135 0.1153 0.1544
H 3.3726 1.3408 -1.1260
N -0.5795 -0.9845 -0.2358
H 2.1671 1.1455 -2.4752
C -0.7084 0.1418 2.5954
H -0.0197 0.9464 2.8847
H -1.4131 0.0300 3.4248
H -2.1292 -2.3800 -0.1152
H -2.0201 0.5571 -0.6386
H -0.0217 -1.2757 1.4907
H 0.0240 -0.0450 -2.0428
H 1.5834 2.4232 0.2910

Rotational constants (GHz): 1.648, 1.006, 0.793

CN(/C=C/CO)CCCl, C6H12ClNO

21
CN(/C=C/CO)CCCl
H 1.5116 0.0524 -0.3562
C 1.3018 -2.5959 -0.5330
C -0.7879 2.1942 -1.1723
C 0.5891 -0.3138 0.0836
H -1.9147 1.1739 1.6727
H -0.5920 -2.0336 0.4576
C -0.0376 2.0128 0.1389
H -0.4107 1.5202 -1.9368
H 2.1689 -2.8897 1.1752
H 0.8273 -3.2707 -1.2433
H 2.0882 -2.0503 -1.0646
Cl -0.5701 3.8596 -1.7716
H -1.3442 -0.4748 1.9511
H -1.8558 2.0367 -1.0489
H 1.0195 2.2248 -0.0207
H -0.4088 2.7287 0.8718
C -1.4632 0.3045 1.1997
H -2.1425 -0.0724 0.4263
C 0.3192 -1.6298 0.0366
N -0.1682 0.6753 0.6765
O 1.8702 -3.4521 0.4575

Rotational constants (GHz): 3.068, 0.453, 0.416